Computed positions (bohr), relaxed positions (bohr), forces (hartree/bohr, ±0.00018) and work on the way back, half of force times distance (hartree), distorted molecules. Atoms in the order of the SMILES, hydrogens last

**C[Si](C)(C)/C=C/C(F)F**

atom	x (bohr)	y (bohr)	z (bohr)	x0 (bohr)	y0 (bohr)	z0 (bohr)	Fx (hartree/bohr)	Fy (hartree/bohr)	Fz (hartree/bohr)	work (hartree)
C1	0.926	-3.772	2.942	0.921	-3.749	2.935	0.0123	0.0222	0.0178	0.0002
Si2	1.338	-0.876	0.880	1.265	-0.921	0.860	-0.0339	-0.0333	-0.0157	0.0021
C3	3.238	-1.701	-1.953	3.278	-1.680	-1.934	0.0267	0.0162	0.0119	0.0008
C4	2.668	1.653	2.653	2.673	1.763	2.663	0.0215	0.0510	0.0125	0.0029
C5	-1.946	0.090	-0.283	-1.953	0.034	-0.277	0.0066	-0.0599	0.0448	0.0018
C6	-2.388	1.922	-1.817	-2.373	1.990	-1.819	0.0021	0.0591	-0.0357	0.0021
C7	-4.960	2.732	-2.615	-4.947	2.709	-2.691	0.0134	-0.0379	-0.0258	0.0015
F8	-5.045	2.662	-5.226	-5.068	2.658	-5.262	-0.0022	-0.0007	0.0018	0.0000
F9	-5.436	5.066	-1.985	-5.486	5.126	-1.991	-0.0087	0.0366	0.0142	0.0013
H10	0.136	-5.333	1.930	0.105	-5.339	1.909	-0.0034	-0.0111	-0.0058	0.0001
H11	-0.287	-3.349	4.601	-0.288	-3.349	4.556	0.0051	-0.0022	-0.0104	0.0002
H12	2.808	-4.279	3.725	2.759	-4.345	3.656	-0.0109	-0.0014	-0.0059	0.0005
H13	3.489	-0.031	-3.167	3.473	-0.040	-3.168	-0.0017	-0.0060	0.0018	0.0000
H14	5.167	-2.300	-1.346	5.168	-2.257	-1.349	-0.0125	0.0030	-0.0052	0.0001
H15	2.416	-3.194	-3.020	2.458	-3.207	-3.046	-0.0074	-0.0117	-0.0093	0.0000
H16	4.562	1.215	3.364	4.548	1.274	3.370	-0.0021	-0.0021	0.0000	0.0000
H17	2.937	3.421	1.486	2.864	3.434	1.471	-0.0046	-0.0183	0.0091	0.0000
H18	1.533	2.249	4.289	1.497	2.275	4.275	0.0014	-0.0047	-0.0050	-0.0001
H19	-3.611	-1.046	0.357	-3.608	-1.031	0.327	0.0131	0.0098	-0.0033	0.0001
H20	-0.866	3.156	-2.575	-0.863	3.178	-2.533	-0.0102	-0.0086	0.0045	0.0000
H21	-6.421	1.462	-1.946	-6.422	1.480	-1.952	-0.0047	-0.0003	0.0037	0.0000

Sum of the work: 0.0137 hartree. Energy above the relaxed shape: 0.0133 hartree

**CC(=O)C[C@H](CCl)OC(C)=O**

atom	x (bohr)	y (bohr)	z (bohr)	x0 (bohr)	y0 (bohr)	z0 (bohr)	Fx (hartree/bohr)	Fy (hartree/bohr)	Fz (hartree/bohr)	work (hartree)
C1	-3.014	6.227	-0.669	-3.068	6.101	-0.556	-0.0168	-0.0421	0.0888	0.0081
C2	-2.701	3.071	0.468	-2.826	3.440	0.417	-0.0862	0.2054	-0.0232	0.0439
O3	-4.255	2.683	1.994	-4.241	2.592	2.006	-0.0207	-0.0600	0.0441	0.0028
C4	-0.694	2.099	-0.731	-0.719	1.880	-0.719	0.0481	-0.1496	-0.0057	0.0157
C5	-0.495	-0.568	0.543	-0.356	-0.657	0.549	0.0852	-0.0330	0.0069	0.0074
C6	0.616	-0.681	3.347	0.490	-0.513	3.280	-0.0335	0.1239	-0.0596	0.0145
Cl7	3.488	1.499	3.655	3.318	1.296	3.654	-0.0296	-0.0318	-0.0031	0.0057
O8	1.796	-1.950	-0.959	1.489	-1.954	-0.967	-0.0737	-0.0202	0.0537	0.0111
C9	1.575	-4.656	-0.416	1.556	-4.493	-0.733	0.2053	0.1348	-0.1930	0.0396
C10	3.846	-5.697	-2.587	3.585	-5.590	-2.374	-0.0458	-0.0138	0.1267	0.0187
O11	0.029	-5.849	0.247	0.160	-5.668	0.623	-0.1659	-0.1056	0.1009	-0.0015
H12	-4.664	7.113	0.259	-4.732	6.991	0.246	0.0031	-0.0129	-0.0055	0.0007
H13	-3.366	5.951	-2.524	-3.180	6.103	-2.613	0.0042	0.0074	-0.0651	0.0038
H14	-1.461	7.207	0.152	-1.386	7.174	-0.038	0.0217	0.0091	-0.0153	0.0021
H15	-0.984	1.441	-2.634	-1.160	1.579	-2.712	-0.0082	0.0155	-0.0143	0.0023
H16	0.973	3.115	-0.577	1.035	2.961	-0.669	0.0291	0.0213	0.0039	-0.0009
H17	-2.311	-1.705	0.527	-2.112	-1.732	0.536	0.0248	0.0128	-0.0068	0.0023
H18	-0.864	0.384	4.308	-0.971	0.387	4.400	0.0070	-0.0079	0.0167	0.0004
H19	0.872	-2.449	3.935	0.874	-2.391	4.004	0.0203	-0.0670	0.0268	-0.0010
H20	3.294	-5.196	-4.290	3.240	-5.081	-4.336	-0.0290	0.0283	-0.0784	0.0042
H21	5.372	-4.686	-1.887	5.403	-4.800	-1.833	0.0406	0.0028	0.0038	0.0006
H22	3.570	-7.657	-2.232	3.606	-7.627	-2.163	0.0200	-0.0174	-0.0022	0.0000

Sum of the work: 0.1809 hartree. Energy above the relaxed shape: 0.2079 hartree

**CN(C)CCCCF**

atom	x (bohr)	y (bohr)	z (bohr)	x0 (bohr)	y0 (bohr)	z0 (bohr)	Fx (hartree/bohr)	Fy (hartree/bohr)	Fz (hartree/bohr)	work (hartree)
C1	-2.341	2.992	1.100	-2.341	2.992	1.100	0.0000	0.0005	0.0009	0.0000
N2	-0.346	1.992	-0.493	-0.346	1.992	-0.493	0.0008	-0.0003	0.0008	0.0000
C3	0.159	3.729	-2.552	0.159	3.729	-2.552	-0.0004	0.0003	-0.0009	0.0000
C4	-1.006	-0.486	-1.491	-1.006	-0.486	-1.491	0.0004	-0.0004	-0.0010	0.0000
C5	-1.214	-2.519	0.536	-1.214	-2.519	0.536	-0.0025	0.0003	-0.0010	0.0000
C6	1.053	-2.625	2.312	1.053	-2.625	2.312	-0.0003	-0.0199	-0.0124	0.0000
C7	3.543	-2.906	0.955	3.543	-2.906	0.955	-0.0061	-0.0290	-0.0179	0.0000
F8	3.488	-5.691	-1.039	3.501	-5.049	-0.580	0.0013	0.0724	0.0514	0.0350
H9	-2.639	1.778	2.733	-2.639	1.778	2.733	-0.0002	0.0002	-0.0002	0.0000
H10	-1.797	4.856	1.785	-1.797	4.856	1.785	-0.0002	-0.0002	-0.0002	0.0000
H11	-4.147	3.169	0.080	-4.147	3.169	0.080	0.0001	-0.0001	0.0000	0.0000
H12	0.712	5.561	-1.797	0.712	5.561	-1.797	0.0001	0.0001	0.0001	0.0000
H13	1.699	3.006	-3.710	1.699	3.006	-3.710	-0.0001	0.0000	0.0000	0.0000
H14	-1.503	4.006	-3.777	-1.503	4.006	-3.777	0.0004	-0.0002	0.0003	0.0000
H15	-2.792	-0.403	-2.563	-2.792	-0.403	-2.563	0.0001	-0.0002	0.0003	0.0000
H16	0.464	-1.018	-2.837	0.464	-1.018	-2.837	-0.0004	-0.0004	0.0002	0.0000
H17	-1.424	-4.333	-0.421	-1.424	-4.333	-0.421	0.0015	0.0005	0.0010	0.0000
H18	-2.929	-2.247	1.648	-2.929	-2.247	1.648	0.0003	0.0004	0.0004	0.0000
H19	0.821	-4.193	3.632	0.821	-4.193	3.632	-0.0002	0.0012	0.0001	0.0000
H20	1.167	-0.889	3.420	1.167	-0.889	3.420	0.0045	0.0020	-0.0012	0.0000
H21	3.924	-1.287	-0.258	3.924	-1.287	-0.258	-0.0003	-0.0128	-0.0114	0.0000
H22	5.098	-3.138	2.283	5.098	-3.138	2.283	0.0011	-0.0146	-0.0091	0.0000

Sum of the work: 0.0350 hartree. Energy above the relaxed shape: 0.0517 hartree